## Reaction enthalpies from bond strengths (calculated, isolated molecules, 298.15 K, bond dissociation enthalpies in kJ/mol, ±2 kJ/mol)

CC(C)(S)CS + CCl → CCS + CC(C)(S)Cl; broken C-C in CC(C)(S)CS 325.4, C-Cl in CCl 349.7; formed C-C in CCS 350.0, C-Cl in CC(C)(S)Cl 325.9; ΔH 675.1 - 675.9 = -0.8 kJ/mol

N#Cc1ccc(C=CP)cc1 + CCl → C + N#Cc1ccc(C=CP)c(Cl)c1; broken H-C in N#Cc1ccc(C=CP)cc1 471.3, C-Cl in CCl 349.7; formed H-C in C 438.0, C-Cl in N#Cc1ccc(C=CP)c(Cl)c1 397.2; ΔH 821.0 - 835.2 = -14.2 kJ/mol

CC(=O)CCC(C(=O)O)C(C)C + [H][H] → CC(C)CC(=O)O + CCC(C)=O; broken C-C in CC(=O)CCC(C(=O)O)C(C)C 346.2, H-H in [H][H] 435.4; formed C-H in CC(C)CC(=O)O 395.1, C-H in CCC(C)=O 425.4; ΔH 781.6 - 820.5 = -38.9 kJ/mol

C=Cc1ccncc1C(C)=O + ClCl → C=Cc1cc(Cl)ncc1C(C)=O + Cl; broken C-H in C=Cc1ccncc1C(C)=O 450.8, Cl-Cl in ClCl 242.0; formed C-Cl in C=Cc1cc(Cl)ncc1C(C)=O 390.1, H-Cl in Cl 431.1; ΔH 692.8 - 821.2 = -128.4 kJ/mol